Calculated positions (Å) and forces (kcal/mol/Å, ±0.2), one bond to hydrogen stretched or pressed. Atoms in the order of the SMILES, hydrogens last

molecule                     bond    relaxed length (Å)  length (Å)  force on H, away from its neighbour (kcal/mol/Å)  energy above the relaxed shape (kcal/mol)
CS[C@H]1C=C[C@H](N(C)C)C=C1  C3–H15  1.093               0.962       143.1                                             8.2

## CS[C@H]1C=C[C@H](N(C)C)C=C1

atom x y z Fx Fy Fz
C1 -3.170 -0.006 1.212 -1.5 0.5 0.7
S2 -2.512 1.346 2.199 -1.6 -1.3 -0.7
C3 -0.762 1.319 1.645 -53.4 -101.2 -74.0
C4 -0.120 0.021 2.001 -1.0 -1.5 -0.8
C5 0.303 -0.855 1.090 0.6 -0.8 -0.4
C6 0.225 -0.629 -0.391 -0.2 -0.4 -0.3
N7 1.514 -0.982 -1.005 0.4 0.4 0.6
C8 2.575 -0.049 -0.663 -0.4 0.0 -0.8
C9 1.419 -1.144 -2.443 -0.2 -0.4 -0.2
C10 -0.257 0.758 -0.723 -0.3 0.5 -0.2
C11 -0.673 1.637 0.190 -0.7 -1.9 -1.4
H12 -3.073 0.205 0.150 0.2 0.2 -0.2
H13 -4.224 -0.087 1.468 0.7 -0.1 -0.3
H14 -2.669 -0.940 1.454 0.3 -0.4 0.2
H15 -0.380 2.033 2.165 56.4 106.2 77.5
H16 -0.046 -0.209 3.057 0.1 0.1 -0.1
H17 0.751 -1.792 1.395 0.1 -0.2 0.0
H18 -0.490 -1.352 -0.805 0.2 0.3 0.1
H19 3.526 -0.455 -1.007 0.0 0.0 0.1
H20 2.623 0.077 0.416 0.0 -0.1 0.3
H21 2.439 0.942 -1.120 0.0 -0.2 0.2
H22 1.220 -0.205 -2.979 0.0 0.2 -0.1
H23 0.627 -1.853 -2.681 0.0 0.0 0.0
H24 2.360 -1.544 -2.818 0.1 0.0 0.0
H25 -0.249 1.047 -1.767 0.2 -0.1 -0.2
H26 -1.011 2.621 -0.110 0.1 0.1 -0.1